Conformers of O=C(/C=C\CCO)OCBr, computed (gas phase, atoms numbered as in the SMILES, hydrogens last, from a machine-learned potential, ±0.1 kcal/mol):

| conformer | shape | relative energy (kcal/mol) |
| --- | --- | --- |
| 1 | O1-C2-C3-C4 9°; C3-C4-C5-C6 -94°; C4-C5-C6-O7 -61°; C5-C6-O7-H17 175°; O1-C2-O8-C9 2° | 0.00 |
| 2 | O1-C2-C3-C4 8°; C3-C4-C5-C6 155°; C4-C5-C6-O7 60°; C5-C6-O7-H17 68°; O1-C2-O8-C9 -3° | 0.38 |
| 3 | O1-C2-C3-C4 19°; C3-C4-C5-C6 -96°; C4-C5-C6-O7 59°; C5-C6-O7-H17 36°; O1-C2-O8-C9 0°; hydrogen bond O7-H···O1 2.03 Å | 0.52 |
| 4 | O1-C2-C3-C4 -8°; C3-C4-C5-C6 90°; C4-C5-C6-O7 61°; C5-C6-O7-H17 -176°; O1-C2-O8-C9 0° | 2.17 |
| 5 | O1-C2-C3-C4 10°; C3-C4-C5-C6 -86°; C4-C5-C6-O7 -179°; C5-C6-O7-H17 -69°; O1-C2-O8-C9 0° | 2.19 |